## Geometry (computed, gas phase, Å, at the energy minimum)

### C[C@H](O[C@@H]1CCCNC1)B(O)O, C7H16BNO3

28
C7H16BNO3
C 0.0657 2.0828 1.9921
H 2.3872 0.1137 -0.5229
H 0.7112 1.2891 2.3671
H 0.6947 2.8957 1.6323
C -0.8440 1.5774 0.8767
H 0.5808 -0.4925 1.0329
H 1.1185 -3.9580 -1.0745
O -1.7359 2.9296 -1.0886
C 0.3457 -0.3089 -0.0211
O -0.0660 1.0384 -0.2005
H -1.4903 0.7875 1.2822
O -2.5951 3.4995 0.9881
C 0.8377 -2.9110 -1.1815
C -0.7573 -1.2693 -0.4463
H -1.6451 -1.1283 0.1702
H -1.0313 -3.2871 -0.4489
H -2.5646 3.3059 1.9239
C 2.0040 -2.0068 -0.8160
H 2.3401 -2.2625 0.1908
H -1.0243 -1.0293 -1.4874
C 1.5842 -0.5397 -0.8639
N -0.2783 -2.6344 -0.2840
H -1.1047 2.3137 -1.4767
B -1.7638 2.7157 0.2457
H 1.3462 -0.2545 -1.8926
H 2.8378 -2.1790 -1.4971
H -0.5211 2.4515 2.8352
H 0.5681 -2.7392 -2.2352

Rotational constants (GHz): 2.016, 0.428, 0.414

### COC(=O)c1nc([C@H](O)Br)ncc1Nc1ncc(OC)s1, C11H11BrN4O4S

32
C11H11BrN4O4S
O 3.8599 1.3032 0.2957
Br 1.8887 2.5843 -4.6356
C 1.6309 1.0263 -0.3973
C 0.8819 2.4166 -2.0184
H -4.1621 -1.8453 0.3941
H -4.8767 -4.1082 1.0522
H 1.9464 4.1598 -2.7144
H -5.1019 -4.6599 2.7312
O -3.3332 -3.7603 2.3906
H 4.7229 0.9913 2.1592
C -0.6279 0.9509 -1.1595
O 2.6883 -0.3428 1.2525
S -1.0127 -2.5668 1.9955
H -0.7220 3.6066 -3.2580
H 5.2380 -0.1327 0.8883
C 0.3623 0.4186 -0.3064
C 2.7660 0.5852 0.4674
O 0.0242 4.2199 -3.3275
H -1.6298 0.5547 -1.1324
C -2.7080 -2.7954 1.6948
H -5.2283 -2.9259 2.3405
N 1.8800 2.0189 -1.2530
N -0.3644 1.9381 -2.0009
C -4.7219 -3.8624 2.1035
N 0.1372 -0.6152 0.5709
C 1.1411 3.5037 -3.0177
C -1.0442 -1.2786 0.8144
H 0.9568 -0.8843 1.1038
H 5.7782 1.5700 0.8376
C 4.9729 0.8979 1.1062
N -2.1900 -1.0511 0.2618
C -3.1525 -1.9171 0.7608

Rotational constants (GHz): 0.363, 0.100, 0.082

### C=CC[C@H](C=C)N/C=C/CO, C9H15NO

26
C9H15NO
H -1.7408 -3.4771 1.8018
C 1.8370 0.1008 1.3942
H 2.5581 2.9531 -2.2301
C 1.5591 3.3347 -2.0641
H 0.9400 -1.4490 -1.0988
C -0.5366 -1.8461 0.2313
H -0.4541 2.9274 -1.6889
H 2.4631 0.5221 2.1669
N 0.1381 -1.0339 -0.6567
H -0.4098 -2.9035 0.0267
C 1.0804 0.8807 0.6267
H 1.6648 0.7160 -2.0438
H -0.8259 0.7386 -0.2983
H -1.4612 -0.4235 1.4960
O -3.5048 -2.3751 1.8496
C 0.6358 1.0185 -1.8329
H 1.0906 1.9538 0.7785
H -1.9491 -2.3136 3.1116
C -1.3321 -1.4680 1.2438
C -2.0926 -2.4688 2.0434
C 0.1967 0.4002 -0.4973
H -0.0038 0.5950 -2.6104
H 1.4263 4.4066 -2.0793
C 0.5345 2.5106 -1.8542
H 1.8373 -0.9746 1.2816
H -3.6512 -2.3251 0.9028

Rotational constants (GHz): 2.189, 0.441, 0.413

### CCOCC(C)(C)[C@H]1CC[C@H](NC)C[C@@]1(/C=N/O)C(F)F, C15H28F2N2O2

49
C15H28F2N2O2
O -2.6633 2.1689 -0.0335
H 1.2590 -0.8174 2.8103
H -2.9323 -0.9264 -0.0198
H -0.2904 -1.4546 1.1709
H 3.9077 -2.7931 -0.9601
C 1.5732 -0.0187 2.1402
C 3.0517 -3.6305 -2.5882
N 2.1663 1.0076 2.5949
C 2.2582 -1.4007 0.3007
H 3.1701 -2.8426 -3.3437
C 0.6150 -2.4705 -1.1898
H -4.3405 4.7100 -1.3557
C 1.7440 1.0546 -0.0733
C -0.1614 -0.6514 0.4325
C -1.3216 0.3495 0.7607
H 2.0821 -2.1992 1.0276
H 0.4602 -3.2669 -0.4556
H -2.0151 1.6627 2.3100
H -0.2251 -0.5841 -1.7387
H -0.9325 0.4025 2.9027
C -0.3469 -1.3164 -0.9432
H -0.2834 1.7975 2.0418
H 1.3399 1.9559 0.3816
H 3.8908 -4.3177 -2.6705
H 2.7632 1.7319 4.2046
H -2.0259 3.8250 -1.0782
C -2.8963 3.1611 -1.0108
H -3.0261 2.6898 -1.9927
C -1.5350 1.3793 -0.3510
C -2.6151 -0.4660 0.9143
H 3.2913 -1.0760 0.4298
C -4.1323 3.9337 -0.6208
H -2.4784 -1.2535 1.6572
C 2.0541 -2.0017 -1.0790
O 2.2917 0.9242 3.9898
C 1.3289 -0.2177 0.6654
H 0.4200 -2.8953 -2.1752
N 2.9858 -3.1144 -1.2279
H -4.9919 3.2685 -0.5651
F 1.3463 1.0273 -1.3793
C -1.1146 1.0965 2.0812
F 3.0946 1.1803 -0.1057
H -1.7005 0.8830 -1.3133
H 2.1469 -4.1879 -2.8216
H -0.6619 2.0305 -0.4623
H -1.3660 -1.6918 -1.0132
H -3.4203 0.1844 1.2467
H -3.9956 4.4032 0.3513
H 2.2311 -1.2335 -1.8462

Rotational constants (GHz): 0.385, 0.201, 0.166

### CCOCC(C)(C)[C@H]1CC[C@@H](NC)C[C@]1(/C=N/O)C(F)F, C15H28F2N2O2

49
C15H28F2N2O2
C 1.8883 -0.8168 0.0344
H 1.8087 -4.3248 2.9890
H -1.4273 4.3967 -4.1465
C 0.5985 -0.1511 -0.4819
H -0.3613 -3.1029 3.2025
H 2.5052 -2.8642 3.7042
C -0.5498 2.0791 -0.9733
C -1.0448 2.4852 -3.2447
H 0.7125 -0.0597 -1.5629
H -0.2381 2.6239 1.5773
H -0.4839 3.1455 -0.7276
O -0.1811 1.8526 -2.3159
H 2.4169 1.7345 0.7105
C 1.5910 -3.4478 3.6134
H -1.4328 -2.4195 1.2623
H -2.0348 -0.2437 -1.6991
H 0.4172 1.1028 2.1585
C 1.8271 -1.3017 1.4783
O -3.9612 0.1906 -0.4416
N 0.5187 -2.6169 3.0865
N -2.8512 -0.4120 0.1755
C -0.3905 -2.3386 -1.1986
H -4.6059 0.2132 0.2689
H -1.2053 1.1579 1.4613
H 2.2341 1.9174 -1.0431
C -0.6356 -1.6779 1.1893
C 0.6774 -2.2798 1.6772
H 2.7743 -1.7788 1.7351
H 0.9052 -3.1882 1.0923
C -0.8128 3.9808 -3.3485
H 0.2329 4.1814 -3.5768
H -0.9046 -0.8700 1.8645
C -0.5883 -1.1447 -0.2511
H 1.5801 3.1334 0.0547
H 2.7310 -0.1440 -0.0992
F -0.4018 -1.9333 -2.4979
C 1.7446 2.0636 -0.0805
H 0.5314 -2.8879 -1.0350
H -0.8412 2.0076 -4.2018
C -0.1936 1.5507 1.3785
H 1.6936 -0.4701 2.1715
H 2.1133 -1.6731 -0.6064
H 1.3210 -3.7912 4.6095
F -1.4185 -3.2193 -1.0595
C -1.9051 -0.5468 -0.6629
C 0.3966 1.3336 -0.0184
H -2.0869 2.2749 -2.9766
H -1.5919 1.7826 -0.8195
H -1.0718 4.4970 -2.4258

Rotational constants (GHz): 0.422, 0.217, 0.188

### CC(=O)/N=C/C=C/[N+](=O)[O-], C5H6N2O3

16
C5H6N2O3
C 1.1475 0.7628 0.1167
N -0.6990 -0.6048 0.6942
H 2.0753 0.8054 -1.8283
O 3.7790 2.4464 -1.4338
N 3.0358 2.1505 -0.5064
C -3.0087 -1.3930 0.7654
H -3.3277 -0.3849 0.5058
C 2.0193 1.1548 -0.8104
H -3.6743 -2.1309 0.3317
H 1.1785 1.1781 1.1137
H -3.0270 -1.4657 1.8521
C -1.6079 -1.6291 0.2922
O 3.0844 2.6173 0.6204
H 0.1278 -0.6641 -1.2011
O -1.2422 -2.6046 -0.3165
C 0.1392 -0.2382 -0.1956

Rotational constants (GHz): 5.253, 0.432, 0.410